Calculated positions (bohr), relaxed molecules. Atoms in the order of the SMILES, hydrogens last

C=C(C)[C@H](Br)Cc1ccc(C#N)cc1:

26
C=C(C)[C@H](Br)Cc1ccc(C#N)cc1
C -0.005 -4.196 -2.672
C 2.065 -2.949 -1.943
C 3.897 -4.014 -0.064
C 2.557 -0.369 -2.997
Br 5.739 -0.376 -4.929
C 2.711 1.739 -1.028
C 0.225 2.013 0.330
C -1.838 3.093 -0.907
C -4.168 3.293 0.274
C -4.454 2.403 2.742
C -6.855 2.605 3.982
N -8.792 2.767 4.988
C -2.407 1.329 4.005
C -0.088 1.141 2.795
H -1.296 -3.405 -4.042
H -0.452 -6.039 -1.908
H 5.776 -4.173 -0.891
H 3.289 -5.875 0.557
H 4.063 -2.807 1.599
H 1.131 0.087 -4.404
H 4.225 1.337 0.305
H 3.191 3.495 -1.992
H -1.617 3.798 -2.817
H -5.756 4.137 -0.689
H -2.639 0.655 5.917
H 1.496 0.312 3.784

C/C(=C\CCO)OC(F)(F)F:

20
C/C(=C\CCO)OC(F)(F)F
C -0.509 -1.337 3.586
C -0.862 0.517 1.497
C -0.834 0.096 -0.988
C -0.347 -2.424 -2.188
C 2.356 -2.608 -3.172
O 4.151 -2.463 -1.194
O -1.281 2.884 2.606
C -1.704 4.955 1.197
F -2.034 6.868 2.765
F -3.758 4.758 -0.246
F 0.231 5.514 -0.323
H 1.005 -0.698 4.827
H -0.025 -3.193 2.869
H -2.227 -1.460 4.713
H -1.113 1.656 -2.276
H -1.642 -2.675 -3.775
H -0.679 -3.969 -0.874
H 2.656 -4.429 -4.076
H 2.697 -1.132 -4.580
H 3.917 -0.862 -0.368

CO[P@](=O)(O)OCC(F)(F)F:

17
CO[P@](=O)(O)OCC(F)(F)F
C -2.811 0.080 -3.849
O -2.408 -2.197 -2.422
P 0.107 -2.448 -0.898
O 2.467 -2.054 -2.259
O -0.200 -5.117 0.384
O -0.348 -0.555 1.373
C 1.742 0.589 2.590
C 1.120 3.348 2.973
F -0.921 3.666 4.410
F 0.701 4.521 0.783
F 3.060 4.489 4.115
H -4.515 -0.225 -4.941
H -3.064 1.668 -2.570
H -1.214 0.420 -5.096
H 0.801 -6.372 -0.464
H 2.046 -0.273 4.431
H 3.440 0.459 1.436

Cc1ccc([C@H](CO)CCO)cc1:

29
Cc1ccc([C@H](CO)CCO)cc1
C 1.493 -7.480 -2.081
C 0.762 -4.796 -1.514
C -1.364 -4.244 -0.065
C -2.005 -1.756 0.506
C -0.544 0.256 -0.354
C -1.258 2.951 0.259
C -1.850 4.424 -2.146
O -3.843 3.339 -3.561
C 0.802 4.308 1.765
C 1.361 3.059 4.274
O -0.894 3.115 5.739
C 1.581 -0.299 -1.819
C 2.220 -2.781 -2.389
H 2.455 -7.621 -3.893
H 2.773 -8.211 -0.638
H -0.159 -8.704 -2.129
H -2.538 -5.771 0.621
H -3.664 -1.367 1.638
H -2.972 2.909 1.403
H -0.140 4.596 -3.303
H -2.469 6.326 -1.660
H -3.412 1.602 -3.868
H 0.218 6.258 2.113
H 2.550 4.381 0.666
H 1.976 1.109 3.968
H 2.879 4.076 5.239
H -0.581 2.258 7.303
H 2.754 1.219 -2.533
H 3.872 -3.159 -3.536